## Computed enthalpies of isomers (isolated molecules, 298.15 K)

### C7H13NS (±0.008 eV)

isomer: enthalpy above the lowest of these (eV)
C1CN[C@@H]2CSC[C@H]2C1: 0.000
C1CN[C@@H]2CSC[C@@H]2C1: 0.026

### C10H15N5OS (±0.012 eV)

CN1CCCN[C@@H]1C[C@@H](O)C#Cc1nnns1: 0.000
CN1CCCN[C@@H]1C[C@H](O)C#Cc1nnns1: 0.029

### C9H10N2O3 (±0.03 eV)

NCC(=O)Nc1cccc(C(=O)O)c1: 0.000
CC(=O)Nc1cnccc1OC(C)=O: 0.645
COc1nccc(C(N)=O)c1C(C)=O: 0.945
CC(=O)c1cccc(NN)c1C(=O)O: 1.509
CN(C=O)Cc1ccc([N+](=O)[O-])cc1: 3.708
NC[C@@H]1O[C@H]1c1ccc([N+](=O)[O-])cc1: 4.914